Conformers of C1C[C@H]2CCC[C@]23C[C@H]3C1 (calculated, isolated molecules, atoms numbered as in the SMILES, hydrogens last, ±0.4 kJ/mol)

conformer: shape; ΔE (kJ/mol)
1: differs in other angles; 0.00
2: differs in other angles; 7.06